Computed enthalpies of homolysis (isolated molecules, 298.15 K, ±2 kJ/mol)

CC(C)c1cccc(OCC2CC2)c1

{"bond": "C-C", "radicals_formed": "[CH3] + C[CH]c1cccc(OCC2CC2)c1", "enthalpy_of_homolysis_kj_per_mol": 320}
{"bond": "C-C", "radicals_formed": "C[CH]C + [c]1cccc(OCC2CC2)c1", "enthalpy_of_homolysis_kj_per_mol": 421}
{"bond": "C-O", "radicals_formed": "CC(C)c1c[c]ccc1 + [O]CC1CC1", "enthalpy_of_homolysis_kj_per_mol": 424}
{"bond": "C-O", "radicals_formed": "CC(C)c1cccc([O])c1 + [CH2]C1CC1", "enthalpy_of_homolysis_kj_per_mol": 268}
{"bond": "C-C", "radicals_formed": "[CH2]Oc1cccc(C(C)C)c1 + [CH]1CC1", "enthalpy_of_homolysis_kj_per_mol": 406}
{"bond": "C-H", "radicals_formed": "[CH2]C(C)c1cccc(OCC2CC2)c1 + [H]", "enthalpy_of_homolysis_kj_per_mol": 424}
{"bond": "C-H", "radicals_formed": "C[C](C)c1cccc(OCC2CC2)c1 + [H]", "enthalpy_of_homolysis_kj_per_mol": 364}
{"bond": "C-H", "radicals_formed": "CC(C)c1[c]ccc(OCC2CC2)c1 + [H]", "enthalpy_of_homolysis_kj_per_mol": 473}
{"bond": "C-H", "radicals_formed": "CC(C)c1c[c]cc(OCC2CC2)c1 + [H]", "enthalpy_of_homolysis_kj_per_mol": 469}
{"bond": "C-H", "radicals_formed": "CC(C)c1cc[c]c(OCC2CC2)c1 + [H]", "enthalpy_of_homolysis_kj_per_mol": 472}
{"bond": "C-H", "radicals_formed": "CC(C)c1cccc(O[CH]C2CC2)c1 + [H]", "enthalpy_of_homolysis_kj_per_mol": 395}
{"bond": "C-H", "radicals_formed": "CC(C)c1cccc(OC[C]2CC2)c1 + [H]", "enthalpy_of_homolysis_kj_per_mol": 451}
{"bond": "C-H", "radicals_formed": "CC(C)c1cccc(OCC2[CH]C2)c1 + [H]", "enthalpy_of_homolysis_kj_per_mol": 456}
{"bond": "C-H", "radicals_formed": "CC(C)c1[c]c(OCC2CC2)ccc1 + [H]", "enthalpy_of_homolysis_kj_per_mol": 468}

CC(C)c1cccc(OCCO)c1

{"bond": "C-C", "radicals_formed": "[CH3] + C[CH]c1cccc(OCCO)c1", "enthalpy_of_homolysis_kj_per_mol": 323}
{"bond": "C-C", "radicals_formed": "C[CH]C + OCCOc1c[c]ccc1", "enthalpy_of_homolysis_kj_per_mol": 422}
{"bond": "C-O", "radicals_formed": "CC(C)c1c[c]ccc1 + [O]CCO", "enthalpy_of_homolysis_kj_per_mol": 427}
{"bond": "C-O", "radicals_formed": "CC(C)c1cccc([O])c1 + [CH2]CO", "enthalpy_of_homolysis_kj_per_mol": 285}
{"bond": "C-C", "radicals_formed": "[CH2]Oc1cccc(C(C)C)c1 + [CH2]O", "enthalpy_of_homolysis_kj_per_mol": 360}
{"bond": "C-O", "radicals_formed": "[CH2]COc1cccc(C(C)C)c1 + [OH]", "enthalpy_of_homolysis_kj_per_mol": 402}
{"bond": "C-H", "radicals_formed": "[CH2]C(C)c1cccc(OCCO)c1 + [H]", "enthalpy_of_homolysis_kj_per_mol": 425}
{"bond": "C-H", "radicals_formed": "C[C](C)c1cccc(OCCO)c1 + [H]", "enthalpy_of_homolysis_kj_per_mol": 365}
{"bond": "C-H", "radicals_formed": "CC(C)c1[c]ccc(OCCO)c1 + [H]", "enthalpy_of_homolysis_kj_per_mol": 473}
{"bond": "C-H", "radicals_formed": "CC(C)c1c[c]cc(OCCO)c1 + [H]", "enthalpy_of_homolysis_kj_per_mol": 470}
{"bond": "C-H", "radicals_formed": "CC(C)c1cc[c]c(OCCO)c1 + [H]", "enthalpy_of_homolysis_kj_per_mol": 473}
{"bond": "C-H", "radicals_formed": "CC(C)c1cccc(O[CH]CO)c1 + [H]", "enthalpy_of_homolysis_kj_per_mol": 406}
{"bond": "C-H", "radicals_formed": "CC(C)c1cccc(OC[CH]O)c1 + [H]", "enthalpy_of_homolysis_kj_per_mol": 400}
{"bond": "O-H", "radicals_formed": "CC(C)c1cccc(OCC[O])c1 + [H]", "enthalpy_of_homolysis_kj_per_mol": 448}
{"bond": "C-H", "radicals_formed": "CC(C)c1[c]c(OCCO)ccc1 + [H]", "enthalpy_of_homolysis_kj_per_mol": 469}

CC(C)c1cccc(OCCc2ccccc2)c1

{"bond": "C-C", "radicals_formed": "[CH3] + C[CH]c1cccc(OCCc2ccccc2)c1", "enthalpy_of_homolysis_kj_per_mol": 321}
{"bond": "C-C", "radicals_formed": "C[CH]C + [c]1cccc(OCCc2ccccc2)c1", "enthalpy_of_homolysis_kj_per_mol": 420}
{"bond": "C-O", "radicals_formed": "CC(C)c1c[c]ccc1 + [O]CCc1ccccc1", "enthalpy_of_homolysis_kj_per_mol": 426}
{"bond": "C-O", "radicals_formed": "CC(C)c1cccc([O])c1 + [CH2]Cc1ccccc1", "enthalpy_of_homolysis_kj_per_mol": 283}
{"bond": "C-C", "radicals_formed": "[CH2]Oc1cccc(C(C)C)c1 + [CH2]c1ccccc1", "enthalpy_of_homolysis_kj_per_mol": 319}
{"bond": "C-C", "radicals_formed": "[CH2]COc1cccc(C(C)C)c1 + [c]1ccccc1", "enthalpy_of_homolysis_kj_per_mol": 434}
{"bond": "C-H", "radicals_formed": "[CH2]C(C)c1cccc(OCCc2ccccc2)c1 + [H]", "enthalpy_of_homolysis_kj_per_mol": 425}
{"bond": "C-H", "radicals_formed": "C[C](C)c1cccc(OCCc2ccccc2)c1 + [H]", "enthalpy_of_homolysis_kj_per_mol": 362}
{"bond": "C-H", "radicals_formed": "CC(C)c1[c]ccc(OCCc2ccccc2)c1 + [H]", "enthalpy_of_homolysis_kj_per_mol": 472}
{"bond": "C-H", "radicals_formed": "CC(C)c1c[c]cc(OCCc2ccccc2)c1 + [H]", "enthalpy_of_homolysis_kj_per_mol": 470}
{"bond": "C-H", "radicals_formed": "CC(C)c1cc[c]c(OCCc2ccccc2)c1 + [H]", "enthalpy_of_homolysis_kj_per_mol": 472}
{"bond": "C-H", "radicals_formed": "CC(C)c1cccc(O[CH]Cc2ccccc2)c1 + [H]", "enthalpy_of_homolysis_kj_per_mol": 404}
{"bond": "C-H", "radicals_formed": "CC(C)c1cccc(OC[CH]c2ccccc2)c1 + [H]", "enthalpy_of_homolysis_kj_per_mol": 374}
{"bond": "C-H", "radicals_formed": "CC(C)c1cccc(OCCc2[c]cccc2)c1 + [H]", "enthalpy_of_homolysis_kj_per_mol": 471}
{"bond": "C-H", "radicals_formed": "CC(C)c1cccc(OCCc2c[c]ccc2)c1 + [H]", "enthalpy_of_homolysis_kj_per_mol": 471}
{"bond": "C-H", "radicals_formed": "CC(C)c1cccc(OCCc2cc[c]cc2)c1 + [H]", "enthalpy_of_homolysis_kj_per_mol": 472}
{"bond": "C-H", "radicals_formed": "CC(C)c1[c]c(OCCc2ccccc2)ccc1 + [H]", "enthalpy_of_homolysis_kj_per_mol": 469}

CC(C)c1cccc(OCN(C)C)c1

{"bond": "C-C", "radicals_formed": "[CH3] + C[CH]c1cccc(OCN(C)C)c1", "enthalpy_of_homolysis_kj_per_mol": 319}
{"bond": "C-C", "radicals_formed": "C[CH]C + CN(C)COc1c[c]ccc1", "enthalpy_of_homolysis_kj_per_mol": 420}
{"bond": "C-O", "radicals_formed": "CC(C)c1c[c]ccc1 + CN(C)C[O]", "enthalpy_of_homolysis_kj_per_mol": 423}
{"bond": "C-O", "radicals_formed": "CC(C)c1cccc([O])c1 + [CH2]N(C)C", "enthalpy_of_homolysis_kj_per_mol": 261}
{"bond": "C-N", "radicals_formed": "[CH2]Oc1cccc(C(C)C)c1 + C[N]C", "enthalpy_of_homolysis_kj_per_mol": 342}
{"bond": "C-N", "radicals_formed": "C[N]COc1cccc(C(C)C)c1 + [CH3]", "enthalpy_of_homolysis_kj_per_mol": 340}
{"bond": "C-H", "radicals_formed": "[CH2]C(C)c1cccc(OCN(C)C)c1 + [H]", "enthalpy_of_homolysis_kj_per_mol": 425}
{"bond": "C-H", "radicals_formed": "C[C](C)c1cccc(OCN(C)C)c1 + [H]", "enthalpy_of_homolysis_kj_per_mol": 365}
{"bond": "C-H", "radicals_formed": "CC(C)c1[c]ccc(OCN(C)C)c1 + [H]", "enthalpy_of_homolysis_kj_per_mol": 473}
{"bond": "C-H", "radicals_formed": "CC(C)c1c[c]cc(OCN(C)C)c1 + [H]", "enthalpy_of_homolysis_kj_per_mol": 469}
{"bond": "C-H", "radicals_formed": "CC(C)c1cc[c]c(OCN(C)C)c1 + [H]", "enthalpy_of_homolysis_kj_per_mol": 471}
{"bond": "C-H", "radicals_formed": "CC(C)c1cccc(O[CH]N(C)C)c1 + [H]", "enthalpy_of_homolysis_kj_per_mol": 393}
{"bond": "C-H", "radicals_formed": "[CH2]N(C)COc1cccc(C(C)C)c1 + [H]", "enthalpy_of_homolysis_kj_per_mol": 393}
{"bond": "C-H", "radicals_formed": "CC(C)c1[c]c(OCN(C)C)ccc1 + [H]", "enthalpy_of_homolysis_kj_per_mol": 466}

CC(C)c1cccc(OCN)c1

{"bond": "C-C", "radicals_formed": "[CH3] + C[CH]c1cccc(OCN)c1", "enthalpy_of_homolysis_kj_per_mol": 320}
{"bond": "C-C", "radicals_formed": "C[CH]C + NCOc1c[c]ccc1", "enthalpy_of_homolysis_kj_per_mol": 421}
{"bond": "C-O", "radicals_formed": "CC(C)c1c[c]ccc1 + NC[O]", "enthalpy_of_homolysis_kj_per_mol": 423}
{"bond": "C-O", "radicals_formed": "CC(C)c1cccc([O])c1 + [CH2]N", "enthalpy_of_homolysis_kj_per_mol": 270}
{"bond": "C-N", "radicals_formed": "[CH2]Oc1cccc(C(C)C)c1 + [NH2]", "enthalpy_of_homolysis_kj_per_mol": 372}
{"bond": "C-H", "radicals_formed": "[CH2]C(C)c1cccc(OCN)c1 + [H]", "enthalpy_of_homolysis_kj_per_mol": 425}
{"bond": "C-H", "radicals_formed": "C[C](C)c1cccc(OCN)c1 + [H]", "enthalpy_of_homolysis_kj_per_mol": 365}
{"bond": "C-H", "radicals_formed": "CC(C)c1[c]ccc(OCN)c1 + [H]", "enthalpy_of_homolysis_kj_per_mol": 473}
{"bond": "C-H", "radicals_formed": "CC(C)c1c[c]cc(OCN)c1 + [H]", "enthalpy_of_homolysis_kj_per_mol": 469}
{"bond": "C-H", "radicals_formed": "CC(C)c1cc[c]c(OCN)c1 + [H]", "enthalpy_of_homolysis_kj_per_mol": 468}
{"bond": "C-H", "radicals_formed": "CC(C)c1cccc(O[CH]N)c1 + [H]", "enthalpy_of_homolysis_kj_per_mol": 399}
{"bond": "N-H", "radicals_formed": "CC(C)c1cccc(OC[NH])c1 + [H]", "enthalpy_of_homolysis_kj_per_mol": 428}
{"bond": "C-H", "radicals_formed": "CC(C)c1[c]c(OCN)ccc1 + [H]", "enthalpy_of_homolysis_kj_per_mol": 464}

CC(C)c1cccc(OCO)c1

{"bond": "C-C", "radicals_formed": "[CH3] + C[CH]c1cccc(OCO)c1", "enthalpy_of_homolysis_kj_per_mol": 320}
{"bond": "C-C", "radicals_formed": "C[CH]C + OCOc1c[c]ccc1", "enthalpy_of_homolysis_kj_per_mol": 422}
{"bond": "C-O", "radicals_formed": "CC(C)c1c[c]ccc1 + [O]CO", "enthalpy_of_homolysis_kj_per_mol": 418}
{"bond": "C-O", "radicals_formed": "CC(C)c1cccc([O])c1 + [CH2]O", "enthalpy_of_homolysis_kj_per_mol": 290}
{"bond": "C-O", "radicals_formed": "[CH2]Oc1cccc(C(C)C)c1 + [OH]", "enthalpy_of_homolysis_kj_per_mol": 410}
{"bond": "C-H", "radicals_formed": "[CH2]C(C)c1cccc(OCO)c1 + [H]", "enthalpy_of_homolysis_kj_per_mol": 425}
{"bond": "C-H", "radicals_formed": "C[C](C)c1cccc(OCO)c1 + [H]", "enthalpy_of_homolysis_kj_per_mol": 364}
{"bond": "C-H", "radicals_formed": "CC(C)c1[c]ccc(OCO)c1 + [H]", "enthalpy_of_homolysis_kj_per_mol": 473}
{"bond": "C-H", "radicals_formed": "CC(C)c1c[c]cc(OCO)c1 + [H]", "enthalpy_of_homolysis_kj_per_mol": 471}
{"bond": "C-H", "radicals_formed": "CC(C)c1cc[c]c(OCO)c1 + [H]", "enthalpy_of_homolysis_kj_per_mol": 473}
{"bond": "C-H", "radicals_formed": "CC(C)c1cccc(O[CH]O)c1 + [H]", "enthalpy_of_homolysis_kj_per_mol": 405}
{"bond": "O-H", "radicals_formed": "CC(C)c1cccc(OC[O])c1 + [H]", "enthalpy_of_homolysis_kj_per_mol": 442}
{"bond": "C-H", "radicals_formed": "CC(C)c1[c]c(OCO)ccc1 + [H]", "enthalpy_of_homolysis_kj_per_mol": 471}

CC(C)c1cccc(OCS)c1

{"bond": "C-C", "radicals_formed": "[CH3] + C[CH]c1cccc(OCS)c1", "enthalpy_of_homolysis_kj_per_mol": 320}
{"bond": "C-C", "radicals_formed": "C[CH]C + SCOc1c[c]ccc1", "enthalpy_of_homolysis_kj_per_mol": 422}
{"bond": "C-O", "radicals_formed": "CC(C)c1c[c]ccc1 + [O]CS", "enthalpy_of_homolysis_kj_per_mol": 420}
{"bond": "C-O", "radicals_formed": "CC(C)c1cccc([O])c1 + [CH2]S", "enthalpy_of_homolysis_kj_per_mol": 250}
{"bond": "C-S", "radicals_formed": "[CH2]Oc1cccc(C(C)C)c1 + [SH]", "enthalpy_of_homolysis_kj_per_mol": 302}
{"bond": "C-H", "radicals_formed": "[CH2]C(C)c1cccc(OCS)c1 + [H]", "enthalpy_of_homolysis_kj_per_mol": 425}
{"bond": "C-H", "radicals_formed": "C[C](C)c1cccc(OCS)c1 + [H]", "enthalpy_of_homolysis_kj_per_mol": 364}
{"bond": "C-H", "radicals_formed": "CC(C)c1[c]ccc(OCS)c1 + [H]", "enthalpy_of_homolysis_kj_per_mol": 474}
{"bond": "C-H", "radicals_formed": "CC(C)c1c[c]cc(OCS)c1 + [H]", "enthalpy_of_homolysis_kj_per_mol": 471}
{"bond": "C-H", "radicals_formed": "CC(C)c1cc[c]c(OCS)c1 + [H]", "enthalpy_of_homolysis_kj_per_mol": 469}
{"bond": "C-H", "radicals_formed": "CC(C)c1cccc(O[CH]S)c1 + [H]", "enthalpy_of_homolysis_kj_per_mol": 393}
{"bond": "S-H", "radicals_formed": "CC(C)c1cccc(OC[S])c1 + [H]", "enthalpy_of_homolysis_kj_per_mol": 364}
{"bond": "C-H", "radicals_formed": "CC(C)c1[c]c(OCS)ccc1 + [H]", "enthalpy_of_homolysis_kj_per_mol": 465}

CC(C)c1cccc(OC[N+](=O)[O-])c1

{"bond": "C-C", "radicals_formed": "[CH3] + C[CH]c1cccc(OC[N+](=O)[O-])c1", "enthalpy_of_homolysis_kj_per_mol": 320}
{"bond": "C-C", "radicals_formed": "C[CH]C + O=[N+]([O-])COc1c[c]ccc1", "enthalpy_of_homolysis_kj_per_mol": 425}
{"bond": "C-O", "radicals_formed": "CC(C)c1c[c]ccc1 + [O]C[N+](=O)[O-]", "enthalpy_of_homolysis_kj_per_mol": 425}
{"bond": "C-O", "radicals_formed": "CC(C)c1cccc([O])c1 + [CH2][N+](=O)[O-]", "enthalpy_of_homolysis_kj_per_mol": 275}
{"bond": "C-H", "radicals_formed": "[CH2]C(C)c1cccc(OC[N+](=O)[O-])c1 + [H]", "enthalpy_of_homolysis_kj_per_mol": 425}
{"bond": "C-H", "radicals_formed": "C[C](C)c1cccc(OC[N+](=O)[O-])c1 + [H]", "enthalpy_of_homolysis_kj_per_mol": 363}
{"bond": "C-H", "radicals_formed": "CC(C)c1[c]ccc(OC[N+](=O)[O-])c1 + [H]", "enthalpy_of_homolysis_kj_per_mol": 475}
{"bond": "C-H", "radicals_formed": "CC(C)c1c[c]cc(OC[N+](=O)[O-])c1 + [H]", "enthalpy_of_homolysis_kj_per_mol": 472}
{"bond": "C-H", "radicals_formed": "CC(C)c1cc[c]c(OC[N+](=O)[O-])c1 + [H]", "enthalpy_of_homolysis_kj_per_mol": 473}
{"bond": "C-H", "radicals_formed": "CC(C)c1cccc(O[CH][N+](=O)[O-])c1 + [H]", "enthalpy_of_homolysis_kj_per_mol": 394}
{"bond": "C-H", "radicals_formed": "CC(C)c1[c]c(OC[N+](=O)[O-])ccc1 + [H]", "enthalpy_of_homolysis_kj_per_mol": 468}
{"bond": "C-N", "radicals_formed": "[CH2]Oc1cccc(C(C)C)c1 + O=[N+][O-]", "enthalpy_of_homolysis_kj_per_mol": 243}